Geometry and vibrations, calculated (gas phase, Å, at the energy minimum)

O=C(O)[C@H]1CCCC[C@H]2CCCO[C@@H]21, C11H18O3:

32
O=C(O)[C@H]1CCCC[C@H]2CCCO[C@@H]21
C 1.83 -0.55 -0.29
H 0.25 -1.44 0.91
C -0.46 0.45 0.18
C 0.20 0.59 3.00
C 1.65 -1.39 -1.55
O -2.58 1.95 -0.93
C -0.76 1.52 2.31
H 0.56 -1.52 -3.38
C 0.66 -0.45 0.70
C -2.05 0.97 -1.68
H -0.80 -2.18 -1.25
H -1.57 1.84 2.95
H 1.51 -2.44 -1.26
O -2.10 1.01 -2.88
H 1.86 1.01 1.72
C -0.86 -1.24 -1.80
H -0.24 2.41 1.94
H -1.61 -1.38 -2.58
H 2.09 0.48 -0.59
H 2.58 -1.35 -2.11
H 2.69 -0.93 0.25
H 0.01 1.36 -0.21
H -2.42 1.74 0.01
H 1.93 -0.59 2.44
H 0.67 1.09 3.85
H -2.21 -0.61 -0.29
C 1.25 0.14 2.00
C 0.50 -0.97 -2.45
O -1.37 0.85 1.22
H -0.36 -0.27 3.39
H 0.58 0.09 -2.71
C -1.40 -0.16 -0.88

Harmonic vibrations (cm^-1): 66, 78, 107, 134, 179, 220, 264, 284, 307, 330, 359, 366, 401, 439, 460, 472, 516, 572, 602, 644, 725, 789, 810, 824, 847, 853, 870, 907, 913, 963, 972, 982, 994, 1006, 1051, 1081, 1103, 1117, 1130, 1136, 1148, 1182, 1191, 1216, 1222, 1240, 1255, 1270, 1278, 1309, 1316, 1336, 1352, 1363, 1372, 1382, 1385, 1397, 1401, 1406, 1413, 1415, 1424, 1444, 1481, 1485, 1488, 1496, 1499, 1504, 1512, 1832, 2958, 2996, 3004, 3009, 3016, 3026, 3029, 3035, 3042, 3043, 3055, 3068, 3078, 3083, 3094, 3104, 3114, 3580
Zero-point energy: 749.0 kJ/mol
Entropy at 298.15 K (vibrations below 60 cm^-1 counted as 60): 454.1 J/(mol K)
Rotational constants (GHz): 0.885, 0.660, 0.411

O=C(O)[C@H]1CCCCC[C@@H](CCO)O1, C10H18O4:

32
O=C(O)[C@H]1CCCCC[C@@H](CCO)O1
H 2.46 -2.56 0.10
C -0.96 -2.08 0.33
H -1.63 -0.99 -1.39
O -1.08 3.24 1.01
C 0.92 0.32 -0.94
H 0.26 -0.11 -1.70
H -0.06 1.99 2.30
H -2.81 1.09 1.35
O 1.08 2.73 -1.02
C 1.36 1.66 -1.49
H -1.63 2.58 2.84
C -1.18 0.49 0.13
O 0.24 0.50 0.26
C -1.68 -0.89 -0.31
H -0.78 -1.88 1.39
H 0.46 -3.60 -0.07
O 2.11 1.53 -2.59
C 0.35 -2.55 -0.32
H -2.75 -0.93 -0.06
H 2.34 2.42 -2.88
H 0.26 -2.51 -1.41
C -1.74 0.93 1.47
C -1.08 2.21 1.98
H 1.53 -1.53 1.16
C 2.08 -0.64 -0.71
H -1.60 0.14 2.21
H -0.35 3.08 0.41
H 2.46 -0.96 -1.68
H 2.89 -0.12 -0.20
H -1.65 -2.92 0.30
C 1.64 -1.84 0.13
H -1.47 1.24 -0.61

Harmonic vibrations (cm^-1): 56, 63, 88, 115, 135, 144, 174, 212, 239, 241, 276, 323, 344, 395, 413, 428, 494, 499, 580, 586, 592, 613, 651, 716, 746, 787, 790, 844, 892, 918, 920, 945, 968, 1000, 1011, 1045, 1071, 1080, 1105, 1126, 1129, 1160, 1167, 1188, 1204, 1235, 1246, 1252, 1272, 1285, 1300, 1320, 1347, 1358, 1375, 1382, 1385, 1390, 1400, 1404, 1410, 1422, 1434, 1438, 1476, 1483, 1489, 1494, 1500, 1505, 1512, 1812, 3009, 3010, 3024, 3030, 3033, 3034, 3042, 3046, 3050, 3066, 3071, 3076, 3084, 3088, 3100, 3105, 3746, 3766
Zero-point energy: 740.4 kJ/mol
Entropy at 298.15 K (vibrations below 60 cm^-1 counted as 60): 486.9 J/(mol K)
Rotational constants (GHz): 0.743, 0.668, 0.406

O=C(O)[C@H]1CCCCC[C@H]1[N+](=O)[O-], C8H13NO4:

26
O=C(O)[C@H]1CCCCC[C@H]1[N+](=O)[O-]
H 2.03 2.26 0.86
H -3.97 -0.83 -0.59
H 0.77 -1.40 -0.86
H -1.47 1.56 -0.20
O -1.04 -0.42 -2.54
C 2.15 0.14 1.04
C -2.19 -1.19 -0.17
H -1.04 -0.19 1.22
H 0.56 2.47 -0.91
O -3.19 -0.31 -0.39
N -1.11 0.69 -2.03
H -0.07 -2.44 0.26
H 0.61 1.56 1.61
O -2.36 -2.38 -0.20
O -1.42 1.72 -2.62
H 2.02 -1.98 1.30
C -0.75 0.84 -0.57
C 0.65 1.45 -0.56
C 1.34 1.41 0.81
H 2.78 0.27 1.92
C -0.89 -0.49 0.17
H 2.83 0.01 0.19
H 1.28 0.92 -1.28
H 0.80 -1.09 2.18
C 0.31 -1.43 0.13
C 1.33 -1.14 1.22

Harmonic vibrations (cm^-1): 52, 72, 98, 119, 151, 198, 228, 246, 306, 328, 348, 371, 425, 476, 493, 533, 622, 628, 678, 725, 737, 791, 827, 855, 879, 902, 944, 966, 991, 1013, 1056, 1072, 1102, 1135, 1149, 1198, 1206, 1230, 1240, 1279, 1298, 1309, 1329, 1349, 1368, 1374, 1378, 1392, 1399, 1402, 1412, 1418, 1491, 1495, 1500, 1504, 1517, 1612, 1829, 3009, 3015, 3021, 3027, 3046, 3062, 3072, 3078, 3082, 3104, 3117, 3127, 3774
Zero-point energy: 571.7 kJ/mol
Entropy at 298.15 K (vibrations below 60 cm^-1 counted as 60): 451.1 J/(mol K)
Rotational constants (GHz): 1.064, 0.734, 0.520

O=C(O)[C@H]1CCCCC[C@@H]1[N+](=O)[O-], C8H13NO4:

26
O=C(O)[C@H]1CCCCC[C@@H]1[N+](=O)[O-]
H 1.19 -0.16 0.80
H 0.93 -0.92 -3.02
C 0.11 -0.24 0.96
H -0.78 -0.80 -2.65
O 1.34 2.04 1.59
C -0.56 1.06 0.56
H -0.91 2.35 -1.08
C -0.74 1.28 -0.93
O -0.91 0.04 3.13
N 0.22 2.23 1.13
C 0.39 0.78 -1.82
H -1.52 1.15 1.07
H 0.16 -2.69 -1.49
C -0.40 -1.46 0.17
H 1.47 -1.75 -0.82
H 1.36 0.94 -1.34
H -1.46 -1.34 -0.06
C -0.07 -0.47 2.44
C 0.41 -1.70 -1.10
H -0.31 -2.34 0.80
O -0.34 3.32 1.08
H -1.67 0.79 -1.23
C 0.23 -0.69 -2.22
H 0.41 1.38 -2.73
O 0.82 -1.36 2.92
H 0.63 -1.46 3.86

Harmonic vibrations (cm^-1): 23, 52, 60, 107, 133, 184, 242, 260, 301, 317, 360, 375, 433, 480, 493, 576, 592, 641, 663, 727, 736, 806, 834, 846, 875, 904, 929, 975, 993, 1012, 1051, 1075, 1112, 1137, 1166, 1175, 1207, 1218, 1254, 1280, 1293, 1306, 1324, 1341, 1370, 1377, 1382, 1398, 1400, 1408, 1410, 1447, 1490, 1493, 1495, 1504, 1511, 1609, 1813, 3018, 3026, 3031, 3040, 3054, 3072, 3078, 3084, 3093, 3100, 3109, 3118, 3771
Zero-point energy: 571.6 kJ/mol
Entropy at 298.15 K (vibrations below 60 cm^-1 counted as 60): 458.3 J/(mol K)
Rotational constants (GHz): 0.946, 0.787, 0.504

O=C(O)[C@H]1CCCCC[C@H]2NCC[C@]21F, C11H18FNO2:

33
O=C(O)[C@H]1CCCCC[C@H]2NCC[C@]21F
F -1.60 -1.38 0.44
C 0.44 0.60 -1.59
H 2.07 -1.34 -1.17
H -0.78 1.56 2.56
H -0.16 -3.10 1.22
C 1.46 0.44 1.46
O 2.39 -0.05 0.87
C -0.78 1.44 -1.92
C -1.15 2.11 0.53
C 0.12 -0.82 -1.13
H -2.28 0.65 -0.60
O 1.63 1.51 2.26
H 2.57 1.72 2.23
H 1.05 0.49 -2.49
H -1.79 2.89 0.94
H 1.39 -2.24 1.27
H 0.11 -3.49 -1.19
H -1.29 1.01 -2.78
H -0.19 2.58 0.33
H -0.78 -1.16 -1.66
C 0.93 -2.94 -0.71
C 0.51 -2.43 0.66
N 1.20 -1.74 -1.50
H -1.97 0.57 1.76
H 1.80 -3.59 -0.69
C 0.04 -0.06 1.46
H -0.43 2.43 -2.23
H 1.07 1.11 -0.86
C -0.22 -1.11 0.37
H -2.55 2.30 -1.11
C -1.01 1.06 1.62
H -0.02 -0.62 2.40
C -1.78 1.60 -0.78

Harmonic vibrations (cm^-1): 44, 84, 132, 141, 161, 204, 215, 226, 278, 291, 317, 356, 374, 386, 414, 454, 482, 509, 534, 561, 620, 636, 659, 700, 747, 795, 807, 834, 866, 870, 905, 921, 951, 976, 993, 1016, 1022, 1032, 1048, 1095, 1116, 1122, 1127, 1150, 1161, 1170, 1191, 1206, 1233, 1245, 1260, 1270, 1301, 1306, 1318, 1337, 1340, 1354, 1362, 1370, 1377, 1394, 1403, 1406, 1416, 1422, 1476, 1491, 1493, 1494, 1498, 1511, 1512, 1514, 1792, 2992, 3011, 3023, 3028, 3045, 3048, 3058, 3061, 3065, 3073, 3077, 3091, 3108, 3110, 3117, 3132, 3489, 3763
Zero-point energy: 760.1 kJ/mol
Entropy at 298.15 K (vibrations below 60 cm^-1 counted as 60): 470.1 J/(mol K)
Rotational constants (GHz): 0.751, 0.624, 0.503

O=C(O)[C@H]1CCCCC[C@H]2NCC[C@@]21F, C11H18FNO2:

33
O=C(O)[C@H]1CCCCC[C@H]2NCC[C@@]21F
C 0.27 1.34 0.60
C 1.14 1.94 1.68
C 0.83 1.66 -0.79
C 0.02 -0.14 0.94
H 0.34 -0.31 3.07
O 2.46 1.81 1.43
H 2.91 2.21 2.18
H -0.03 -2.58 -0.61
C -0.48 -0.37 2.36
H -1.36 -2.07 -1.64
C -1.12 -1.74 2.25
H 0.76 -1.85 -2.78
H 0.87 0.39 -3.51
H -0.11 2.28 -2.63
H -0.70 1.83 0.72
H 1.10 2.71 -0.78
H -0.34 -2.52 2.23
C -0.49 -1.71 -1.07
H -1.18 1.44 -1.56
H 1.44 -0.90 -1.50
C 0.08 0.16 -2.78
H -0.81 -0.05 -3.37
H 1.75 1.11 -0.95
C -0.16 1.43 -1.95
F 1.23 -0.83 0.82
C -1.04 -0.83 0.05
H -2.08 -2.52 0.61
O 0.73 2.48 2.68
N -1.86 -1.62 1.00
H -1.23 0.38 2.61
H -1.69 -0.06 -0.37
H -1.79 -1.96 3.08
C 0.52 -1.09 -2.03

Harmonic vibrations (cm^-1): 46, 70, 111, 116, 145, 182, 213, 236, 240, 279, 303, 309, 335, 394, 419, 432, 461, 500, 560, 590, 603, 638, 670, 735, 744, 769, 803, 833, 882, 886, 894, 917, 965, 982, 985, 999, 1030, 1040, 1047, 1085, 1105, 1113, 1142, 1152, 1167, 1183, 1193, 1207, 1232, 1238, 1247, 1271, 1290, 1315, 1320, 1335, 1351, 1360, 1367, 1380, 1384, 1396, 1398, 1399, 1405, 1415, 1460, 1471, 1485, 1491, 1495, 1516, 1520, 1531, 1803, 2993, 3014, 3021, 3043, 3045, 3051, 3060, 3060, 3065, 3075, 3077, 3093, 3098, 3104, 3113, 3139, 3541, 3768
Zero-point energy: 759.3 kJ/mol
Entropy at 298.15 K (vibrations below 60 cm^-1 counted as 60): 480.1 J/(mol K)
Rotational constants (GHz): 0.758, 0.617, 0.412